**Computed enthalpies of isomers (gas phase, 298.15 K)**

**C9H9BN2O6 (±1.2 kJ/mol)**

| isomer | ΔH relative to the lowest isomer listed (kJ/mol) |
| --- | --- |
| N#Cc1conc1OC(=O)[C@@H]1C[C@@H](B(O)O)CO1 | 3 |
| N#Cc1conc1OC(=O)[C@@H]1C[C@H](B(O)O)CO1 | 0 |

**C4H2F4N2 (±1.9 kJ/mol)**

| isomer | ΔH relative to the lowest isomer listed (kJ/mol) |
| --- | --- |
| Fc1c[nH]c(C(F)(F)F)n1 | 13 |
| Fc1cc(C(F)(F)F)n[nH]1 | 69 |
| Fc1nc(C(F)(F)F)c[nH]1 | 0 |
| Fc1cc(C(F)(F)F)[nH]n1 | 60 |
| Fc1n[nH]cc1C(F)(F)F | 55 |

**C9H19PS (±0.9 kJ/mol)**

| isomer | ΔH relative to the lowest isomer listed (kJ/mol) |
| --- | --- |
| CC(C)C[P@@](C)[C@@H]1CCSC1 | 1 |
| CC(C)C[P@@](C)[C@H]1CCSC1 | 0 |